# Bonds broken and formed, computed (gas phase, 298.15 K, bond dissociation enthalpies in kcal/mol, ±0.5 kcal/mol)

CC(=O)N=CC(F)(F)F + chloromethane (CCl) → CC(F)(F)F + CC(=O)N=CCl; broken C-C in CC(=O)N=CC(F)(F)F 93.0, C-Cl in chloromethane (CCl) 83.6; formed C-C in CC(F)(F)F 102.9, C-Cl in CC(=O)N=CCl 86.4; ΔH 176.6 - 189.3 = -12.7 kcal/mol